Calculated positions (Å), relaxed molecules. Atoms in no particular order

atom,x (Å),y (Å),z (Å)
C1,0.482,0.000,-2.162
C2,-1.136,-1.099,-1.270
H3,2.004,1.404,-0.278
H4,-0.427,-1.715,-3.334
H5,-0.687,-0.206,3.780
C6,0.413,0.140,0.475
H7,0.737,2.274,0.589
H8,1.373,-0.609,-1.993
H9,1.033,-0.765,0.503
H10,-1.393,-0.231,-3.261
C11,-0.677,-0.850,-2.723
H12,-1.257,-0.772,1.459
C13,-0.323,0.148,-0.850
H14,0.713,-0.964,3.028
H15,0.672,0.780,3.263
C16,-0.581,0.068,1.633
H17,-0.958,1.038,-0.909
H18,-0.680,-2.003,-0.862
H19,-2.204,-1.114,-1.063
H20,0.766,0.903,-2.698
H21,1.937,1.335,1.479
C22,0.066,-0.086,3.003
C23,1.329,1.355,0.576
H24,-1.200,0.970,1.617

SMILES: CC[C@H](C)C1CCC1

atom,x (Å),y (Å),z (Å)
C1,-1.332,-1.395,3.280
C2,1.271,-0.547,0.177
C3,0.883,-0.482,1.457
C4,-0.456,0.893,-0.978
C5,-0.593,-0.074,3.210
H6,-1.586,-1.843,2.302
C7,0.730,0.303,-3.426
C8,0.667,0.054,-1.010
H9,-1.840,2.066,-2.111
H10,-0.918,1.132,-0.034
H11,-1.270,0.717,3.528
C12,-0.388,1.131,-3.382
O13,-0.193,0.233,1.891
H14,2.165,-1.133,0.010
O15,-1.636,-1.913,4.323
H16,1.197,0.072,-4.373
H17,2.117,-0.870,-2.293
H18,-0.795,1.546,-4.292
H19,0.257,-0.096,3.897
C20,-0.973,1.421,-2.155
H21,1.446,-0.989,2.233
C22,1.247,-0.226,-2.253

SMILES: O=CCO/C=C\c1ccccc1